**Bond dissociation enthalpies (computed, isolated molecules, 298.15 K, ±0.5 kcal/mol)**

CNS(=O)(=O)c1nnc(CO)nc1Cl

bond: radicals formed; bond dissociation enthalpy (kcal/mol)
- O-H: CNS(=O)(=O)c1nnc(C[O])nc1Cl + hydrogen atom, [H]; 108.7
- N-H: C[N]S(=O)(=O)c1nnc(CO)nc1Cl + hydrogen atom, [H]; 106.0
- C-C: CNS(=O)(=O)c1nn[c]nc1Cl + [CH2]O; 101.8
- C-H: [CH2]NS(=O)(=O)c1nnc(CO)nc1Cl + hydrogen atom, [H]; 97.6
- C-N: methyl radical, [CH3] + [NH]S(=O)(=O)c1nnc(CO)nc1Cl; 91.6
- C-Cl: CNS(=O)(=O)c1[c]nc(CO)nn1 + chlorine atom, [Cl]; 90.1
- C-O: [CH2]c1nnc(S(=O)(=O)NC)c(Cl)n1 + hydroxyl radical, [OH]; 84.1
- N-S: C[NH] + O=[S](=O)c1nnc(CO)nc1Cl; 79.0
- C-H: CNS(=O)(=O)c1nnc([CH]O)nc1Cl + hydrogen atom, [H]; 78.8
- C-S: CN[S](=O)=O + OCc1nn[c]c(Cl)n1; 76.7

COC(=O)c1cccc(C(=O)OCC#N)c1

- C-H: COC(=O)c1[c]c(C(=O)OCC#N)ccc1 + hydrogen atom, [H]; 115.0
- C-H: COC(=O)c1[c]ccc(C(=O)OCC#N)c1 + hydrogen atom, [H]; 114.3
- C-H: COC(=O)c1cc[c]c(C(=O)OCC#N)c1 + hydrogen atom, [H]; 114.3
- C-C: [CH2]OC(=O)c1cccc(C(=O)OC)c1 + [C]#N; 114.0
- C-H: COC(=O)c1c[c]cc(C(=O)OCC#N)c1 + hydrogen atom, [H]; 113.6
- C-C: COC(=O)c1c[c]ccc1 + N#CCO[C]=O; 109.7
- C-C: CO[C]=O + N#CCOC(=O)c1c[c]ccc1; 107.8
- C-O: methoxy radical, C[O] + N#CCOC(=O)c1cccc([C]=O)c1; 101.5
- C-O: COC(=O)c1cccc([C]=O)c1 + N#CC[O]; 100.8
- C-H: [CH2]OC(=O)c1cccc(C(=O)OCC#N)c1 + hydrogen atom, [H]; 99.5
- C-H: COC(=O)c1cccc(C(=O)O[CH]C#N)c1 + hydrogen atom, [H]; 90.3
- C-O: methyl radical, [CH3] + N#CCOC(=O)c1cccc(C([O])=O)c1; 88.8
- C-O: COC(=O)c1cccc(C([O])=O)c1 + [CH2]C#N; 76.8

NC(CCO)CC(=O)O

- O-H: NC(CCO)CC([O])=O + hydrogen atom, [H]; 109.5
- C-O: NC(C[C]=O)CCO + hydroxyl radical, [OH]; 108.8
- O-H: NC(CC[O])CC(=O)O + hydrogen atom, [H]; 106.1
- N-H: [NH]C(CCO)CC(=O)O + hydrogen atom, [H]; 102.3
- C-H: NC([CH]CO)CC(=O)O + hydrogen atom, [H]; 100.7
- C-O: [CH2]CC(N)CC(=O)O + hydroxyl radical, [OH]; 94.9
- C-H: NC([CH]C(=O)O)CCO + hydrogen atom, [H]; 94.8
- C-H: N[C](CCO)CC(=O)O + hydrogen atom, [H]; 93.3
- C-C: [CH2]C(N)CCO + O=[C]O; 93.3
- C-H: NC(C[CH]O)CC(=O)O + hydrogen atom, [H]; 92.8
- C-C: [CH2]C(N)CC(=O)O + [CH2]O; 88.4
- C-N: amino radical, [NH2] + O=C(O)C[CH]CCO; 86.4
- C-C: N[CH]CC(=O)O + [CH2]CO; 84.3
- C-C: N[CH]CCO + [CH2]C(=O)O; 80.9

C=CCOCOCC1CC1

- C-H: [CH]=CCOCOCC1CC1 + hydrogen atom, [H]; 111.6
- C-H: C=[C]COCOCC1CC1 + hydrogen atom, [H]; 109.4
- C-H: C=CCOCOCC1[CH]C1 + hydrogen atom, [H]; 109.1
- C-H: C=CCOCOC[C]1CC1 + hydrogen atom, [H]; 107.5
- C-H: C=CCO[CH]OCC1CC1 + hydrogen atom, [H]; 97.5
- C-C: vinyl radical, [CH]=C + [CH2]OCOCC1CC1; 97.5
- C-C: [CH2]OCOCC=C + [CH]1CC1; 96.7
- C-H: C=CCOCO[CH]C1CC1 + hydrogen atom, [H]; 94.2
- C-O: C=CC[O] + [CH2]OCC1CC1; 89.3
- C-O: [CH2]OCC=C + [O]CC1CC1; 88.6
- C-O: C=CCOC[O] + [CH2]C1CC1; 82.6
- C-H: C=C[CH]OCOCC1CC1 + hydrogen atom, [H]; 81.1
- C-O: allyl radical, [CH2]C=C + [O]COCC1CC1; 70.0

Fc1ccc(-c2ccon2)cc1

- C-F: fluorine atom, [F] + [c]1ccc(-c2ccon2)cc1; 126.7
- C-C: Fc1cc[c]cc1 + [c]1ccon1; 124.2
- C-H: Fc1ccc(-c2[c]con2)cc1 + hydrogen atom, [H]; 120.9
- C-H: Fc1ccc(-c2c[c]on2)cc1 + hydrogen atom, [H]; 118.8
- C-H: Fc1[c]cc(-c2ccon2)cc1 + hydrogen atom, [H]; 115.3
- C-H: Fc1c[c]c(-c2ccon2)cc1 + hydrogen atom, [H]; 114.5

N#CCC(=O)NCC(=O)O

- C-C: [C]#N + [CH2]C(=O)NCC(=O)O; 115.6
- O-H: N#CCC(=O)NCC([O])=O + hydrogen atom, [H]; 111.7
- N-H: N#CCC(=O)[N]CC(=O)O + hydrogen atom, [H]; 110.9
- C-O: N#CCC(=O)NC[C]=O + hydroxyl radical, [OH]; 110.3
- C-N: N#CC[C]=O + [NH]CC(=O)O; 100.4
- C-N: N#CCC([NH])=O + [CH2]C(=O)O; 94.7
- C-H: N#C[CH]C(=O)NCC(=O)O + hydrogen atom, [H]; 91.5
- C-C: [CH2]NC(=O)CC#N + O=[C]O; 85.6
- C-H: N#CCC(=O)N[CH]C(=O)O + hydrogen atom, [H]; 85.5
- C-C: [CH2]C#N + O=[C]NCC(=O)O; 80.4

NC(c1csnn1)c1nsnc1O

- C-H: NC(c1[c]snn1)c1nsnc1O + hydrogen atom, [H]; 119.5
- C-O: NC(c1[c]nsn1)c1csnn1 + hydroxyl radical, [OH]; 119.2
- N-H: [NH]C(c1csnn1)c1nsnc1O + hydrogen atom, [H]; 102.7
- O-H: NC(c1csnn1)c1nsnc1[O] + hydrogen atom, [H]; 91.9
- C-C: N[CH]c1nsnc1O + [c]1csnn1; 90.7
- C-C: N[CH]c1csnn1 + Oc1[c]nsn1; 90.4
- C-H: N[C](c1csnn1)c1nsnc1O + hydrogen atom, [H]; 73.7
- C-N: amino radical, [NH2] + Oc1nsnc1[CH]c1csnn1; 69.2

N#CCNS(=O)(=O)CC(N)=O

- N-H: N#CCNS(=O)(=O)CC([NH])=O + hydrogen atom, [H]; 114.8
- C-C: [C]#N + [CH2]NS(=O)(=O)CC(N)=O; 112.7
- N-H: N#CC[N]S(=O)(=O)CC(N)=O + hydrogen atom, [H]; 105.7
- C-N: N#CCNS(=O)(=O)C[C]=O + amino radical, [NH2]; 102.3
- C-H: N#CCNS(=O)(=O)[CH]C(N)=O + hydrogen atom, [H]; 98.8
- C-C: [CH2]S(=O)(=O)NCC#N + N[C]=O; 90.1
- C-H: N#C[CH]NS(=O)(=O)CC(N)=O + hydrogen atom, [H]; 88.4
- C-N: [CH2]C#N + [NH]S(=O)(=O)CC(N)=O; 80.9
- N-S: N#CC[NH] + NC(=O)C[S](=O)=O; 76.7
- C-S: N#CCN[S](=O)=O + [CH2]C(N)=O; 73.2